Calculated positions (Å), displacements from the relaxed shape (Å), forces (eV/Å, ±0.009) and work on the way back, half of force times distance (eV), distorted molecules. Atoms in the order of the SMILES, hydrogens last

## CBC(C)C

atom  x (Å)   y (Å)   z (Å)   dx (Å)  dy (Å)  dz (Å)  Fx (eV/Å)  Fy (eV/Å)  Fz (eV/Å)  work (eV)
C1    -0.168  2.185   0.939   0.050   0.060   0.170   1.173      -0.226     -4.969     0.400
B2    0.507   0.758   0.396   0.011   -0.010  -0.093  2.212      1.426      2.668      0.119
C3    -0.185  -0.579  0.106   0.091   -0.064  0.068   -3.845     2.237      -2.555     0.333
C4    0.440   -1.862  0.470   0.092   -0.027  -0.009  -8.363     -1.648     2.505      0.374
C5    -0.130  -0.514  -1.626  0.145   -0.094  -0.123  -8.812     3.659      4.751      1.103
H6    -0.314  2.255   1.969   -0.049  0.040   0.106   0.059      0.108      1.614      -0.086
H7    0.407   3.123   0.458   0.063   0.127   0.027   -1.206     -2.046     1.443      0.148
H8    -1.144  2.135   0.433   0.099   -0.047  0.031   -0.161     0.536      0.407      0.014
H9    1.794   0.737   0.525   0.104   0.032   -0.059  -1.441     -0.066     -0.698     0.055
H10   -1.433  -0.373  0.364   -0.113  0.101   0.000   3.416      -1.238     -0.605     0.256
H11   1.345   -1.882  0.213   -0.040  0.015   0.070   7.244      -0.383     -2.343     0.230
H12   -0.191  -2.694  -0.004  -0.001  -0.006  -0.066  1.237      0.859      0.592      0.023
H13   0.392   -2.030  1.548   0.045   -0.091  -0.016  0.020      -0.057     0.016      -0.003
H14   -0.795  -1.312  -1.944  0.011   -0.040  -0.014  0.592      0.035      -0.390     -0.005
H15   0.791   -0.403  -1.871  0.047   0.036   0.024   5.694      0.235      -2.233     -0.111
H16   -0.810  0.639   -1.781  -0.051  0.150   0.080   2.181      -3.434     -0.205     0.321

Sum of the work: 3.171 eV. Energy above the relaxed shape: 3.325 eV

## C[S@@](=O)[C@H]1CC[C@H](c2ccc([N+](=O)[O-])cc2)C1

atom  x (Å)   y (Å)   z (Å)   dx (Å)  dy (Å)  dz (Å)  Fx (eV/Å)  Fy (eV/Å)  Fz (eV/Å)  work (eV)
C1    -1.042  -2.964  3.237   0.006   -0.020  -0.032  -0.435     -0.749     2.008      0.026
S2    -0.066  -1.577  3.582   -0.068  -0.058  0.016   3.548      1.177      -2.729     0.177
O3    1.368   -1.848  2.855   0.055   -0.029  -0.078  -3.720     0.733      1.773      0.182
C4    -0.993  -0.321  2.357   -0.150  0.032   -0.102  6.559      -0.885     0.233      0.518
C5    -0.103  1.062   2.586   0.136   0.009   -0.095  -6.350     0.685      3.389      0.590
C6    0.070   1.634   1.216   0.063   0.034   -0.060  -2.887     3.713      1.408      0.070
C7    0.534   0.421   0.738   0.121   0.072   0.246   -7.348     -3.521     -11.194    1.948
C8    0.418   0.445   -1.038  -0.052  -0.067  -0.038  5.996      0.676      1.799      0.213
C9    1.737   0.251   -1.710  0.094   0.030   -0.013  -4.649     0.717      -1.752     0.196
C10   1.695   0.461   -3.162  -0.021  0.094   -0.085  6.507      -3.451     5.167      0.450
C11   0.593   0.846   -3.738  0.001   0.039   0.015   -3.660     1.502      -3.127     -0.004
N12   0.654   0.923   -5.192  0.000   -0.043  0.018   5.729      -0.670     -0.471     -0.010
O13   1.773   0.724   -5.786  0.057   0.004   -0.024  -1.861     -0.005     1.487      0.071
O14   -0.294  1.260   -5.769  0.067   -0.074  0.015   -4.144     1.107      -2.166     0.196
C15   -0.653  1.218   -3.193  -0.058  0.114   -0.095  8.197      -3.603     6.815      0.767
C16   -0.587  1.004   -1.746  0.058   0.051   -0.025  -4.842     1.119      -2.006     0.087
C17   -0.603  -0.745  0.830   0.002   -0.051  -0.146  1.263      2.427      5.002      0.426
H18   -0.640  -3.838  3.760   -0.033  -0.068  -0.062  0.009      0.268      -0.044     0.008
H19   -1.107  -3.170  2.223   -0.043  0.006   0.016   -0.142     -0.256     -1.948     0.013
H20   -2.005  -2.711  3.671   0.044   0.027   0.027   -0.338     -0.212     -0.091     0.012
H21   -1.943  -0.225  2.707   -0.044  0.165   -0.024  -2.820     0.129      0.597      -0.066
H22   -0.913  1.655   3.266   -0.026  -0.030  -0.019  2.248      -0.746     -1.180     0.007
H23   0.796   0.930   3.158   0.080   -0.031  -0.043  0.412      -0.249     -0.029     -0.021
H24   0.830   2.394   1.258   0.063   0.015   0.009   0.212      0.504      -0.310     -0.009
H25   -0.994  2.170   0.695   -0.081  0.156   -0.163  3.161      -1.998     1.551      0.410
H26   1.411   0.050   0.860   0.014   0.018   0.011   5.601      -1.927     1.544      -0.030
H27   2.550   -0.186  -1.170  0.040   -0.060  -0.018  0.478      0.053      -0.048     -0.008
H28   2.698   0.071   -3.625  0.080   -0.074  0.000   -2.489     1.324      0.067      0.149
H29   -1.410  1.504   -3.687  0.037   0.060   -0.023  -5.346     2.110      -3.431     -0.004
H30   -1.621  1.219   -1.276  -0.055  0.035   -0.072  1.849      -0.286     -0.229     0.048
H31   -1.546  -0.465  0.426   -0.008  0.127   0.006   -0.235     -0.264     -1.703     0.021
H32   -0.183  -1.763  0.783   0.046   -0.058  -0.047  -0.503     0.579      -0.383     0.019

Sum of the work: 6.450 eV. Energy above the relaxed shape: 6.870 eV

## C#C[C@@H](C)C(=O)O

atom  x (Å)   y (Å)   z (Å)   dx (Å)  dy (Å)  dz (Å)  Fx (eV/Å)  Fy (eV/Å)  Fz (eV/Å)  work (eV)
C1    -2.482  -0.312  -0.214  0.000   0.000   0.000   -0.324     0.003      -0.093     0.000
C2    -1.326  0.027   -0.198  0.000   0.000   0.000   -1.573     -1.216     0.756      0.000
C3    0.033   0.192   0.088   -0.044  -0.247  0.210   0.952      6.073      -6.645     1.469
C4    0.463   0.871   1.288   0.000   0.000   0.000   0.279      -0.877     2.679      0.000
C5    0.968   -0.695  -0.606  0.000   0.000   0.000   -0.215     -1.913     0.936      0.000
O6    1.749   -1.299  0.076   0.000   0.000   0.000   1.293      -0.394     -0.164     0.000
O7    0.787   -0.938  -1.916  0.000   0.000   0.000   -0.179     0.487      0.165      0.000
H8    -3.500  -0.611  -0.240  0.000   0.000   0.000   -0.042     0.107      -0.115     0.000
H9    0.222   1.264   -0.824  0.000   0.000   0.000   -0.341     -2.366     1.727      0.000
H10   1.505   1.182   1.313   0.000   0.000   0.000   -0.090     -0.178     -0.303     0.000
H11   0.334   0.045   1.981   0.000   0.000   0.000   0.333      0.347      1.242      0.000
H12   -0.168  1.698   1.601   0.000   0.000   0.000   -0.133     -0.150     -0.286     0.000
H13   1.373   -1.672  -2.140  0.000   0.000   0.000   0.039      0.079      0.101      0.000

Sum of the work: 1.469 eV. Energy above the relaxed shape: 1.865 eV

## Fc1ccc(/C=C(\C2CCC2)C2CC2)cc1

atom  x (Å)   y (Å)   z (Å)   dx (Å)  dy (Å)  dz (Å)  Fx (eV/Å)  Fy (eV/Å)  Fz (eV/Å)  work (eV)
F1    3.246   -0.403  4.440   0.015   0.002   0.014   -0.343     -0.132     -0.282     0.005
C2    2.247   -0.399  3.535   0.024   -0.015  -0.002  0.059      2.138      -1.071     0.014
C3    2.053   0.728   2.708   -0.019  0.005   -0.014  1.026      -0.767     1.057      0.019
C4    1.012   0.708   1.785   -0.016  -0.026  -0.020  1.411      2.880      -0.437     0.044
C5    0.172   -0.336  1.691   0.024   0.009   -0.003  -2.260     -2.018     -0.667     0.035
C6    -0.991  -0.342  0.731   -0.015  -0.011  -0.013  2.745      0.921      -0.663     0.021
C7    -0.942  0.074   -0.554  0.008   0.023   -0.012  -0.748     -0.725     0.608      0.015
C8    0.279   0.395   -1.340  0.001   0.009   0.000   -0.369     0.135      -0.740     0.000
C9    0.332   -0.267  -2.773  -0.041  -0.029  -0.013  2.132      1.072      1.442      0.069
C10   1.889   -0.354  -2.538  -0.009  -0.032  0.032   0.173      1.502      -2.643     0.067
C11   1.668   -0.200  -1.089  0.001   0.038   -0.041  0.100      -1.343     2.750      0.082
C12   -2.222  0.164   -1.346  -0.015  -0.006  -0.015  0.456      0.463      0.568      0.009
C13   -2.848  1.527   -1.461  0.016   0.000   -0.023  -0.514     -0.672     0.969      0.015
C14   -3.555  0.391   -0.687  -0.011  -0.017  0.011   0.625      0.492      -0.919     0.013
C15   0.346   -1.435  2.565   0.025   -0.004  0.006   -1.408     0.743      -1.713     0.024
C16   1.374   -1.441  3.428   0.013   0.024   -0.050  1.260      -2.924     3.361      0.111
H17   2.748   1.560   2.820   -0.007  0.006   0.003   -0.308     -0.110     -0.178     0.000
H18   0.893   1.614   1.135   0.009   0.015   -0.038  -0.026     -1.040     0.661      0.020
H19   -1.885  -0.683  1.116   0.043   -0.027  -0.034  -1.814     -0.616     0.746      0.043
H20   0.345   1.477   -1.456  -0.028  0.004   -0.019  0.094      0.157      -0.143     0.000
H21   -0.006  0.290   -3.601  0.014   -0.043  -0.003  -0.484     0.602      -0.889     0.015
H22   -0.068  -1.233  -2.754  0.003   0.002   0.008   -0.777     -1.441     0.029      0.002
H23   2.385   -1.210  -2.977  -0.024  -0.010  -0.017  0.167      -0.290     0.306      0.003
H24   2.405   0.562   -2.965  0.013   -0.011  -0.022  -0.661     -0.928     0.399      0.004
H25   2.380   0.347   -0.453  0.003   0.013   0.003   -0.206     -0.031     -0.469     0.001
H26   1.560   -1.207  -0.593  0.006   0.020   0.012   -0.021     0.827      -0.417     -0.006
H27   -2.245  -0.399  -2.257  -0.022  0.005   -0.008  0.023      -0.289     -0.272     0.000
H28   -2.449  2.303   -0.836  -0.011  -0.016  0.002   0.203      0.144      0.134      0.002
H29   -3.260  1.871   -2.377  0.002   0.038   0.016   -0.241     0.011      -0.606     0.005
H30   -4.397  -0.087  -1.164  0.005   -0.033  -0.005  -0.061     0.087      0.134      0.002
H31   -3.586  0.499   0.380   0.010   0.011   0.002   -0.076     -0.044     0.182      0.000
H32   -0.365  -2.245  2.509   0.000   0.021   0.007   0.080      -0.129     0.095      0.001
H33   1.514   -2.306  4.174   0.006   -0.001  0.033   -0.233     1.323      -1.335     0.023

Sum of the work: 0.660 eV. Energy above the relaxed shape: 0.654 eV

## C=CC/C=C\[C@@H](O)CC(=O)O

atom  x (Å)   y (Å)   z (Å)   dx (Å)  dy (Å)  dz (Å)  Fx (eV/Å)  Fy (eV/Å)  Fz (eV/Å)  work (eV)
C1    0.688   -2.473  1.375   0.061   0.018   0.104   -3.419     2.811      -3.721     0.272
C2    0.607   -2.306  0.062   0.059   0.279   0.118   2.498      -5.546     -4.479     0.964
C3    -0.429  -1.911  -0.939  0.061   0.007   -0.019  -2.510     -0.063     -0.303     0.074
C4    -1.562  -1.278  -0.237  0.021   -0.040  -0.082  -4.293     4.384      3.538      0.278
C5    -1.906  0.111   0.146   -0.191  0.034   0.124   12.200     -6.598     -7.808     1.761
C6    -0.670  1.057   -0.323  0.112   -0.073  0.170   -9.385     1.005      -6.673     1.129
O7    -1.382  2.333   -0.551  0.146   0.005   0.052   -0.442     2.270      -0.147     0.030
C8    0.390   1.253   0.459   -0.012  -0.054  0.004   5.324      1.419      3.810      0.063
C9    1.339   2.399   0.057   -0.016  0.036   0.079   -4.816     -4.139     -1.973     0.114
O10   1.005   2.879   -0.974  -0.159  -0.236  -0.025  1.934      3.329      -2.015     0.521
O11   2.384   2.396   0.739   -0.097  -0.006  0.030   6.575      4.757      0.938      0.319
H12   1.453   -2.928  1.751   0.044   0.073   -0.065  4.138      -2.500     2.520      0.082
H13   -0.042  -1.939  1.875   0.041   -0.032  0.036   -1.188     0.688      1.790      0.003
H14   1.386   -3.117  -0.735  0.106   0.067   -0.149  -1.527     2.550      2.784      0.203
H15   0.055   -1.189  -1.570  0.040   0.024   0.015   0.068      0.089      -0.836     0.004
H16   -1.054  -2.760  -1.621  -0.127  -0.082  -0.048  2.657      1.680      1.788      0.281
H17   -2.291  -1.945  0.276   0.024   -0.054  -0.032  0.589      -0.076     -0.786     -0.022
H18   -2.563  0.423   0.717   -0.020  -0.039  0.111   -6.413     2.676      5.261      -0.304
H19   -0.567  0.789   -1.391  -0.173  -0.058  0.086   1.051      -0.611     0.674      0.044
H20   -0.876  3.106   -1.011  0.054   0.123   -0.031  -0.790     -3.005     1.350      0.227
H21   0.000   1.514   1.386   -0.042  -0.088  -0.057  -0.213     0.017      2.334      0.063
H22   0.974   0.386   0.474   0.026   0.016   -0.106  1.070      -1.455     0.779      0.039
H23   3.094   3.263   0.405   0.074   0.145   0.057   -3.110     -3.681     1.176      0.348

Sum of the work: 6.495 eV. Energy above the relaxed shape: 6.747 eV